# Calculated conformers of CN[C@@]1(NO)[C@H](C(C)=O)CC[C@@](O)(Br)[C@H]1NC(C)=O (isolated molecules, atoms numbered as in the SMILES, hydrogens last, from a machine-learned potential, ±0.1 kcal/mol)

conformer: shape | ΔE (kcal/mol)
1: C1-N2-C3-N4 -64°; N2-C3-N4-O5 -57°; C3-N4-O5-H25 114°; C3-C6-C7-C8 155°; C11-C12-O13-H34 -156°; N2 on C3 axial; N4 on C3 equatorial; C7 on C6 axial; O13 on C12 equatorial; Br14 on C12 axial; N16 on C15 equatorial; hydrogen bond N4-H···O9 2.18 Å; hydrogen bond O13-H···O19 1.65 Å | 0.00
2: C1-N2-C3-N4 -72°; N2-C3-N4-O5 174°; C3-N4-O5-H25 98°; C3-C6-C7-C8 108°; C11-C12-O13-H34 -173°; N2 on C3 axial; N4 on C3 equatorial; C7 on C6 axial; O13 on C12 equatorial; Br14 on C12 axial; N16 on C15 equatorial; hydrogen bond O5-H···O19 1.84 Å | 3.26
3: C1-N2-C3-N4 -101°; N2-C3-N4-O5 -41°; C3-N4-O5-H25 37°; C3-C6-C7-C8 146°; C11-C12-O13-H34 -91°; N2 on C3 equatorial; N4 on C3 axial; C7 on C6 equatorial; O13 on C12 axial; Br14 on C12 equatorial; N16 on C15 axial; hydrogen bond N2-H···O19 1.92 Å; hydrogen bond N4-H···O9 2.05 Å; hydrogen bond O5-H···N2 1.96 Å | 3.31
4: C1-N2-C3-N4 52°; N2-C3-N4-O5 64°; C3-N4-O5-H25 -127°; C3-C6-C7-C8 176°; C11-C12-O13-H34 -160°; N2 on C3 axial; N4 on C3 equatorial; C7 on C6 axial; O13 on C12 equatorial; Br14 on C12 axial; N16 on C15 equatorial; hydrogen bond N4-H···O9 2.09 Å; hydrogen bond O13-H···O19 1.64 Å | 4.21
5: C1-N2-C3-N4 -80°; N2-C3-N4-O5 -48°; C3-N4-O5-H25 50°; C3-C6-C7-C8 132°; C11-C12-O13-H34 -165°; hydrogen bond N4-H···O9 2.26 Å; hydrogen bond O5-H···N2 2.00 Å; hydrogen bond O13-H···O19 1.69 Å; hydrogen bond N16-H···O5 1.93 Å | 4.61